## Conformers, calculated (isolated molecules, atoms numbered as in the SMILES, hydrogens last, from a machine-learned potential, ±0.004 eV)

### C=CC/C=C\C=N/CC

conformer	shape	energy above the lowest (eV)
1	C1-C2-C3-C4 115°; C2-C3-C4-C5 109°; C4-C5-C6-N7 178°; C6-N7-C8-C9 -179°	0.000
2	C1-C2-C3-C4 -13°; C2-C3-C4-C5 105°; C4-C5-C6-N7 176°; C6-N7-C8-C9 -177°	0.001
3	C1-C2-C3-C4 115°; C2-C3-C4-C5 112°; C4-C5-C6-N7 178°; C6-N7-C8-C9 91°	0.002
4	C1-C2-C3-C4 116°; C2-C3-C4-C5 111°; C4-C5-C6-N7 -179°; C6-N7-C8-C9 -89°	0.003

### C=CC/C=C\C=N\CC

conformer	shape	energy above the lowest (eV)
1	C1-C2-C3-C4 11°; C2-C3-C4-C5 -98°; C4-C5-C6-N7 179°; C6-N7-C8-C9 119°	0.000
2	C1-C2-C3-C4 116°; C2-C3-C4-C5 115°; C4-C5-C6-N7 180°; C6-N7-C8-C9 -119°	0.002
3	C1-C2-C3-C4 116°; C2-C3-C4-C5 111°; C4-C5-C6-N7 -180°; C6-N7-C8-C9 119°	0.003
4	C1-C2-C3-C4 123°; C2-C3-C4-C5 -116°; C4-C5-C6-N7 179°; C6-N7-C8-C9 -122°	0.020

### C[C@@H](F)CCC(C)(C)C

conformer	shape	energy above the lowest (eV)
1	C1-C2-C4-C5 179°; C2-C4-C5-C6 -180°; C4-C5-C6-C7 -62°	0.000
2	C1-C2-C4-C5 66°; C2-C4-C5-C6 174°; C4-C5-C6-C7 59°	0.018
3	C1-C2-C4-C5 -56°; C2-C4-C5-C6 -170°; C4-C5-C6-C7 64°	0.033
4	C1-C2-C4-C5 179°; C2-C4-C5-C6 -96°; C4-C5-C6-C7 -66°	0.077

### C=C(C)[C@@H](CO)CCC

conformer	shape	energy above the lowest (eV)
1	C1-C2-C4-C5 107°; C2-C4-C5-O6 -60°; C4-C5-O6-H18 43°; C2-C4-C7-C8 56°; C4-C7-C8-C9 62°	0.000
2	C1-C2-C4-C5 102°; C2-C4-C5-O6 -60°; C4-C5-O6-H18 44°; C2-C4-C7-C8 167°; C4-C7-C8-C9 -176°	0.031
3	C1-C2-C4-C5 102°; C2-C4-C5-O6 -58°; C4-C5-O6-H18 43°; C2-C4-C7-C8 73°; C4-C7-C8-C9 -76°	0.069
4	C1-C2-C4-C5 111°; C2-C4-C5-O6 -173°; C4-C5-O6-H18 66°; C2-C4-C7-C8 59°; C4-C7-C8-C9 179°	0.070
5	C1-C2-C4-C5 113°; C2-C4-C5-O6 -173°; C4-C5-O6-H18 67°; C2-C4-C7-C8 57°; C4-C7-C8-C9 63°	0.082

### O=S(=O)(NCC1CC1)c1cccc(C(F)(F)F)c1

conformer	shape	energy above the lowest (eV)
1	O1-S2-N4-C5 -175°; S2-N4-C5-C6 -175°; N4-C5-C6-C7 -81°; O1-S2-C9-C10 -154°; C12-C13-C14-F15 130°	0.000
2	O1-S2-N4-C5 -24°; S2-N4-C5-C6 -80°; N4-C5-C6-C7 160°; O1-S2-C9-C10 -18°; C12-C13-C14-F15 90°	0.025
3	O1-S2-N4-C5 161°; S2-N4-C5-C6 -179°; N4-C5-C6-C7 151°; O1-S2-C9-C10 38°; C12-C13-C14-F15 97°	0.032
4	O1-S2-N4-C5 -161°; S2-N4-C5-C6 178°; N4-C5-C6-C7 -151°; O1-S2-C9-C10 138°; C12-C13-C14-F15 154°	0.034
5	O1-S2-N4-C5 158°; S2-N4-C5-C6 -84°; N4-C5-C6-C7 -150°; O1-S2-C9-C10 -134°; C12-C13-C14-F15 -41°	0.034

### CS(=O)(=O)CC(=S)C(F)F

conformer	shape	energy above the lowest (eV)
1	C1-S2-C5-C6 -72°; S2-C5-C6-S7 95°; C5-C6-C8-F9 -55°	0.000
2	C1-S2-C5-C6 -176°; S2-C5-C6-S7 -98°; C5-C6-C8-F9 166°	0.073
3	C1-S2-C5-C6 83°; S2-C5-C6-S7 90°; C5-C6-C8-F9 83°	0.076
4	C1-S2-C5-C6 -117°; S2-C5-C6-S7 -109°; C5-C6-C8-F9 14°	0.101